Tautomeric equilibria (calculated, gas phase, 298.15 K, ±0.4 kcal/mol)

tautomer A: tautomer B; ΔH (A to B) (kcal/mol); ΔG (A to B) (kcal/mol); B at equilibrium (%)
- COCC1=C(O)OC1: COCC1COC1=O; -31.8; -31.2; >99